**Reaction enthalpies from bond strengths (calculated, gas phase, 298.15 K, bond dissociation enthalpies in kJ/mol, ±1.9 kJ/mol)**

CC(=O)CC(F)F + hydrogen bromide (Br) → CC(=O)CC(F)Br + hydrogen fluoride (F): ΔH 6.5 kJ/mol
  broken: C-F in CC(=O)CC(F)F 505.1, Br-H in hydrogen bromide (Br) 364.7
  formed: C-Br in CC(=O)CC(F)Br 293.0, F-H in hydrogen fluoride (F) 570.3

CC(=O)CCC(C)=O + hydrogen fluoride (F) → CC(=O)CCC(=O)F + methane (C): ΔH -19.1 kJ/mol
  broken: C-C in CC(=O)CCC(C)=O 359.9, F-H in hydrogen fluoride (F) 570.3
  formed: C-F in CC(=O)CCC(=O)F 511.3, C-H in methane (C) 438.0

CC(=O)CCN + hydrogen bromide (Br) → CC(=O)C(Br)CN + hydrogen ([H][H]): ΔH 55.6 kJ/mol
  broken: C-H in CC(=O)CCN 391.6, Br-H in hydrogen bromide (Br) 364.7
  formed: C-Br in CC(=O)C(Br)CN 265.3, H-H in hydrogen ([H][H]) 435.4